**Conformers (computed, isolated molecules, atoms numbered as in the SMILES, hydrogens last, ±0.1 kcal/mol)**

CCC(=O)OCc1ccc(OC)cc1

conformer,shape,ΔE (kcal/mol)
1,C1-C2-C3-O4 8°; C2-C3-O5-C6 -176°; C3-O5-C6-C7 85°; O5-C6-C7-C8 82°; C9-C10-O11-C12 179°,0.00
2,C1-C2-C3-O4 6°; C2-C3-O5-C6 -176°; C3-O5-C6-C7 84°; O5-C6-C7-C8 84°; C9-C10-O11-C12 -1°,0.13
3,C1-C2-C3-O4 18°; C2-C3-O5-C6 -176°; C3-O5-C6-C7 88°; O5-C6-C7-C8 -89°; C9-C10-O11-C12 179°,0.24
4,C1-C2-C3-O4 -94°; C2-C3-O5-C6 -174°; C3-O5-C6-C7 83°; O5-C6-C7-C8 -100°; C9-C10-O11-C12 -2°,0.60
5,C1-C2-C3-O4 1°; C2-C3-O5-C6 180°; C3-O5-C6-C7 -180°; O5-C6-C7-C8 -92°; C9-C10-O11-C12 179°,0.83

CCC(=O)OCc1ccco1

conformer,shape,ΔE (kcal/mol)
1,C1-C2-C3-O4 -4°; C2-C3-O5-C6 177°; C3-O5-C6-C7 -82°; O5-C6-C7-C8 94°,0.00
2,C1-C2-C3-O4 89°; C2-C3-O5-C6 174°; C3-O5-C6-C7 -81°; O5-C6-C7-C8 93°,0.64
3,C1-C2-C3-O4 3°; C2-C3-O5-C6 -179°; C3-O5-C6-C7 -180°; O5-C6-C7-C8 109°,0.68

CCCC(=O)OCB(O)O

conformer,shape,ΔE (kcal/mol)
1,C1-C2-C3-C4 179°; C2-C3-C4-O5 -93°; C3-C4-O6-C7 -177°; C4-O6-C7-B8 177°; O6-C7-B8-O9 -1°,0.00
2,C1-C2-C3-C4 62°; C2-C3-C4-O5 -107°; C3-C4-O6-C7 180°; C4-O6-C7-B8 72°; O6-C7-B8-O9 21°,0.67
3,C1-C2-C3-C4 59°; C2-C3-C4-O5 -122°; C3-C4-O6-C7 180°; C4-O6-C7-B8 50°; O6-C7-B8-O9 45°,0.78
4,C1-C2-C3-C4 177°; C2-C3-C4-O5 -88°; C3-C4-O6-C7 -177°; C4-O6-C7-B8 70°; O6-C7-B8-O9 25°,3.10